**Conformers (computed, gas phase, atoms numbered as in the SMILES, hydrogens last, from a machine-learned potential, ±0.1 kcal/mol)**

**COC(=O)c1csc(C(=O)OC)n1**

{"conformer": "1", "shape": "C1-O2-C3-O4 0°; O2-C3-C5-C6 -180°; S7-C8-C9-O10 0°; C8-C9-O11-C12 -180°", "relative_energy_kcal_per_mol": 0.00}
{"conformer": "2", "shape": "C1-O2-C3-O4 0°; O2-C3-C5-C6 0°; S7-C8-C9-O10 0°; C8-C9-O11-C12 180°", "relative_energy_kcal_per_mol": 0.77}
{"conformer": "3", "shape": "C1-O2-C3-O4 0°; O2-C3-C5-C6 0°; S7-C8-C9-O10 -2°; C8-C9-O11-C12 180°", "relative_energy_kcal_per_mol": 1.87}
{"conformer": "4", "shape": "C1-O2-C3-O4 0°; O2-C3-C5-C6 -1°; S7-C8-C9-O10 -180°; C8-C9-O11-C12 180°", "relative_energy_kcal_per_mol": 1.98}
{"conformer": "5", "shape": "C1-O2-C3-O4 0°; O2-C3-C5-C6 1°; S7-C8-C9-O10 180°; C8-C9-O11-C12 -180°", "relative_energy_kcal_per_mol": 3.07}

**COC(=O)c1csc(C(C)(C)C)n1**

{"conformer": "1", "shape": "C1-O2-C3-O4 0°; O2-C3-C5-C6 180°; S7-C8-C9-C10 -179°", "relative_energy_kcal_per_mol": 0.00}
{"conformer": "2", "shape": "C1-O2-C3-O4 0°; O2-C3-C5-C6 -1°; S7-C8-C9-C10 102°", "relative_energy_kcal_per_mol": 0.20}
{"conformer": "3", "shape": "C1-O2-C3-O4 0°; O2-C3-C5-C6 0°; S7-C8-C9-C10 -180°", "relative_energy_kcal_per_mol": 0.55}
{"conformer": "4", "shape": "C1-O2-C3-O4 164°; O2-C3-C5-C6 156°; S7-C8-C9-C10 -175°", "relative_energy_kcal_per_mol": 7.62}

**COC(=O)c1csc(C(C)=O)n1**

{"conformer": "1", "shape": "C1-O2-C3-O4 0°; O2-C3-C5-C6 -180°; S7-C8-C9-C10 180°", "relative_energy_kcal_per_mol": 0.00}
{"conformer": "2", "shape": "C1-O2-C3-O4 0°; O2-C3-C5-C6 1°; S7-C8-C9-C10 -180°", "relative_energy_kcal_per_mol": 0.53}
{"conformer": "3", "shape": "C1-O2-C3-O4 0°; O2-C3-C5-C6 -180°; S7-C8-C9-C10 -1°", "relative_energy_kcal_per_mol": 5.69}
{"conformer": "4", "shape": "C1-O2-C3-O4 0°; O2-C3-C5-C6 0°; S7-C8-C9-C10 0°", "relative_energy_kcal_per_mol": 6.79}

**COC(=O)c1csc(C(N)=O)n1**

{"conformer": "1", "shape": "C1-O2-C3-O4 0°; O2-C3-C5-C6 -179°; S7-C8-C9-N10 180°; C8-C9-N10-H17 0°", "relative_energy_kcal_per_mol": 0.00}
{"conformer": "2", "shape": "C1-O2-C3-O4 0°; O2-C3-C5-C6 0°; S7-C8-C9-N10 -180°; C8-C9-N10-H17 0°", "relative_energy_kcal_per_mol": 0.32}

**COC(=O)c1csc(C)n1**

{"conformer": "1", "shape": "C1-O2-C3-O4 0°; O2-C3-C5-C6 -179°", "relative_energy_kcal_per_mol": 0.00}
{"conformer": "2", "shape": "C1-O2-C3-O4 0°; O2-C3-C5-C6 -1°", "relative_energy_kcal_per_mol": 0.60}

**COC(=O)c1csc(F)n1**

{"conformer": "1", "shape": "C1-O2-C3-O4 0°; O2-C3-C5-C6 -180°", "relative_energy_kcal_per_mol": 0.00}
{"conformer": "2", "shape": "C1-O2-C3-O4 0°; O2-C3-C5-C6 1°", "relative_energy_kcal_per_mol": 0.75}